Effects of one substituent (calculated, gas phase, 298.15 K, ±0.6 kcal/mol):

Bond dissociation enthalpy

| substituent | molecule | product | bond dissociation enthalpy (kcal/mol) |
| --- | --- | --- | --- |
| amino | Nc1ccc(-c2ccccc2)[nH]1 | Nc1c[c]c(-c2ccccc2)[nH]1 + [H] | 118.7 |
| trimethylsilyl | C[Si](C)(C)c1ccc(-c2ccccc2)[nH]1 | C[Si](C)(C)c1c[c]c(-c2ccccc2)[nH]1 + [H] | 118.7 |
| aminomethyl | NCc1ccc(-c2ccccc2)[nH]1 | NCc1c[c]c(-c2ccccc2)[nH]1 + [H] | 118.8 |
| methylthio | CSc1ccc(-c2ccccc2)[nH]1 | CSc1c[c]c(-c2ccccc2)[nH]1 + [H] | 118.8 |
| allyl | C=CCc1ccc(-c2ccccc2)[nH]1 | C=CCc1c[c]c(-c2ccccc2)[nH]1 + [H] | 118.9 |
| cyclobutyl | c1ccc(-c2ccc(C3CCC3)[nH]2)cc1 | [c]1cc(C2CCC2)[nH]c1-c1ccccc1 + [H] | 118.9 |
| mercapto | Sc1ccc(-c2ccccc2)[nH]1 | Sc1c[c]c(-c2ccccc2)[nH]1 + [H] | 119.0 |
| hydroxymethyl | OCc1ccc(-c2ccccc2)[nH]1 | OCc1c[c]c(-c2ccccc2)[nH]1 + [H] | 119.1 |
| H | c1ccc(-c2ccc[nH]2)cc1 | [c]1cc[nH]c1-c1ccccc1 + [H] | 119.1 |
| methoxycarbonyl | COC(=O)c1ccc(-c2ccccc2)[nH]1 | COC(=O)c1c[c]c(-c2ccccc2)[nH]1 + [H] | 119.2 |
| methylsulfonyl | CS(=O)(=O)c1ccc(-c2ccccc2)[nH]1 | CS(=O)(=O)c1c[c]c(-c2ccccc2)[nH]1 + [H] | 119.4 |

| substituent | molecule | product | bond dissociation enthalpy (kcal/mol) |
| --- | --- | --- | --- |
| H | CSCNS(=O)(=O)c1ccccc1 | [CH2]SC + [NH]S(=O)(=O)c1ccccc1 | 82.3 |
| methyl | CSCNS(=O)(=O)c1cccc(C)c1 | [CH2]SC + Cc1cccc(S([NH])(=O)=O)c1 | 82.3 |
| ethyl | CCc1cccc(S(=O)(=O)NCSC)c1 | CCc1cccc(S([NH])(=O)=O)c1 + [CH2]SC | 82.4 |
| hydroxymethyl | CSCNS(=O)(=O)c1cccc(CO)c1 | [CH2]SC + [NH]S(=O)(=O)c1cccc(CO)c1 | 82.4 |
| cyclopropyl | CSCNS(=O)(=O)c1cccc(C2CC2)c1 | [CH2]SC + [NH]S(=O)(=O)c1cccc(C2CC2)c1 | 82.4 |
| acetyl | CSCNS(=O)(=O)c1cccc(C(C)=O)c1 | [CH2]SC + CC(=O)c1cccc(S([NH])(=O)=O)c1 | 82.4 |
| acetamido | CSCNS(=O)(=O)c1cccc(NC(C)=O)c1 | [CH2]SC + CC(=O)Nc1cccc(S([NH])(=O)=O)c1 | 82.4 |
| methoxy | COc1cccc(S(=O)(=O)NCSC)c1 | COc1cccc(S([NH])(=O)=O)c1 + [CH2]SC | 82.4 |
| dimethylamino | CSCNS(=O)(=O)c1cccc(N(C)C)c1 | [CH2]SC + CN(C)c1cccc(S([NH])(=O)=O)c1 | 82.5 |
| tert-butyl | CSCNS(=O)(=O)c1cccc(C(C)(C)C)c1 | [CH2]SC + CC(C)(C)c1cccc(S([NH])(=O)=O)c1 | 82.5 |
| methylthio | CSCNS(=O)(=O)c1cccc(SC)c1 | [CH2]SC + CSc1cccc(S([NH])(=O)=O)c1 | 82.5 |
| amino | CSCNS(=O)(=O)c1cccc(N)c1 | [CH2]SC + [NH]S(=O)(=O)c1cccc(N)c1 | 82.5 |
| carboxy | CSCNS(=O)(=O)c1cccc(C(=O)O)c1 | [CH2]SC + [NH]S(=O)(=O)c1cccc(C(=O)O)c1 | 82.6 |
| bromo | CSCNS(=O)(=O)c1cccc(Br)c1 | [CH2]SC + [NH]S(=O)(=O)c1cccc(Br)c1 | 82.7 |
| trifluoromethyl | CSCNS(=O)(=O)c1cccc(C(F)(F)F)c1 | [CH2]SC + [NH]S(=O)(=O)c1cccc(C(F)(F)F)c1 | 82.7 |
| methylsulfonyl | CSCNS(=O)(=O)c1cccc(S(C)(=O)=O)c1 | [CH2]SC + CS(=O)(=O)c1cccc(S([NH])(=O)=O)c1 | 83.2 |
| acetoxy | CSCNS(=O)(=O)c1cccc(OC(C)=O)c1 | [CH2]SC + CC(=O)Oc1cccc(S([NH])(=O)=O)c1 | 83.6 |
| isopropyl | CSCNS(=O)(=O)c1cccc(C(C)C)c1 | [CH2]SC + CC(C)c1cccc(S([NH])(=O)=O)c1 | 84.8 |
| hydroxy | CSCNS(=O)(=O)c1cccc(O)c1 | [CH2]SC + [NH]S(=O)(=O)c1cccc(O)c1 | 84.8 |
| vinyl | C=Cc1cccc(S(=O)(=O)NCSC)c1 | C=Cc1cccc(S([NH])(=O)=O)c1 + [CH2]SC | 84.8 |

Deprotonation enthalpy

| substituent | molecule | product | deprotonation enthalpy (kcal/mol) |
| --- | --- | --- | --- |
| nitro | N#CCSC[N+](=O)[O-] | N#C[CH-]SC[N+](=O)[O-] | 342.6 |
| cyano | N#CCSCC#N | N#C[CH-]SCC#N | 344.5 |
| carboxy | N#CCSCC(=O)O | N#C[CH-]SCC(=O)O | 346.0 |
| 4-(trifluoromethyl)phenyl | N#CCSCc1ccc(C(F)(F)F)cc1 | N#C[CH-]SCc1ccc(C(F)(F)F)cc1 | 348.1 |
| formyl | N#CCSCC=O | N#C[CH-]SCC=O | 348.6 |
| chloro | N#CCSCCl | N#C[CH-]SCCl | 349.8 |
| 4-chlorophenyl | N#CCSCc1ccc(Cl)cc1 | N#C[CH-]SCc1ccc(Cl)cc1 | 350.6 |
| hydroxymethyl | N#CCSCCO | N#C[CH-]SCCO | 351.1 |
| acetoxy | CC(=O)OCSCC#N | CC(=O)OCS[CH-]C#N | 351.2 |
| fluoro | N#CCSCF | N#C[CH-]SCF | 351.9 |
| mercapto | N#CCSCS | N#C[CH-]SCS | 352.1 |
| methylthio | CSCSCC#N | CSCS[CH-]C#N | 352.8 |
| amino | N#CCSCN | N#C[CH-]SCN | 353.1 |
| aminomethyl | N#CCSCCN | N#C[CH-]SCCN | 355.0 |
| benzyl | N#CCSCCc1ccccc1 | N#C[CH-]SCCc1ccccc1 | 355.4 |
| isopropyl | CC(C)CSCC#N | CC(C)CS[CH-]C#N | 355.9 |
| tert-butyl | CC(C)(C)CSCC#N | CC(C)(C)CS[CH-]C#N | 356.6 |
| dimethylamino | CN(C)CSCC#N | CN(C)CS[CH-]C#N | 357.1 |
| cyclopropyl | N#CCSCC1CC1 | N#C[CH-]SCC1CC1 | 357.6 |
| H | CSCC#N | CS[CH-]C#N | 357.8 |